## Electron affinities of radicals, computed (gas phase, 298.15 K, from a machine-learned potential, ±0.02 eV)

radical	anion	electron affinity (eV)
CC(=O)O[C](N)C(=O)NCCO	CC(=O)O[C-](N)C(=O)NCCO	1.672
[CH2]C(=O)c1ccc2ccc(C3CC3)cc2n1	[CH2-]C(=O)c1ccc2ccc(C3CC3)cc2n1	2.079
[CH2]C(=O)OC(N)C(=O)NCCO	[CH2-]C(=O)OC(N)C(=O)NCCO	2.499
CS(=O)(=O)CC#C[CH]C#N	CS(=O)(=O)CC#C[CH-]C#N	2.641
[CH2]S(=O)(=O)CC#CCC#N	[CH2-]S(=O)(=O)CC#CCC#N	2.652
[CH2]C(=O)c1ccnc(C(F)(F)F)n1	[CH2-]C(=O)c1ccnc(C(F)(F)F)n1	2.652
CC(=O)OC(N)C(=O)NCC[O]	CC(=O)OC(N)C(=O)NCC[O-]	2.685
CS(=O)(=O)[CH]C#CCC#N	CS(=O)(=O)[CH-]C#CCC#N	2.756
CC(=O)OC(N)C(=O)[N]CCO	CC(=O)OC(N)C(=O)[N-]CCO	3.467